Reaction thermochemistry (computed, gas phase, 298.15 K, machine-learned potential, ±3 kJ/mol)

reaction: type; reaction enthalpy (kJ/mol)
COP(=O)(OC)Oc1ncccc1C1CC1 + O ⇌ COP(=O)(O)OC + Oc1ncccc1C1CC1: hydrolysis of the phosphate; -18
C#CC1CCN(CC)C(=O)C1 + C ⇌ C#C + CCN1CCC(C)CC1=O: exchange of groups with methane; 24
NC(=O)C=CCc1ccc(C(F)(F)F)cc1 + C ⇌ C=CC(N)=O + CCc1ccc(C(F)(F)F)cc1: exchange of groups with methane; 25
CC(=O)C1CCCC1 + C#N ⇌ CC(O)(C#N)C1CCCC1: addition of hydrogen cyanide to the carbonyl group; -49